Reaction enthalpies from bond strengths (calculated, isolated molecules, 298.15 K, bond dissociation enthalpies in kJ/mol, from a machine-learned potential, ±3 kJ/mol):

COC(=O)C(CC=O)c1ccc(C=O)nc1C#N + hydrogen chloride (Cl) -> COC(=O)C(CC=O)c1cc(Cl)c(C=O)nc1C#N + hydrogen ([H][H]); broken C-H in COC(=O)C(CC=O)c1ccc(C=O)nc1C#N 483.8, Cl-H in hydrogen chloride (Cl) 431.1; formed C-Cl in COC(=O)C(CC=O)c1cc(Cl)c(C=O)nc1C#N 394.2, H-H in hydrogen ([H][H]) 435.4; ΔH 914.9 - 829.6 = 85.3 kJ/mol